**Computed conformers of C[C@@H](O)C(=O)OCCc1ccccc1 (gas phase, atoms numbered as in the SMILES, hydrogens last, ±0.1 kcal/mol)**

| conformer | shape | relative energy (kcal/mol) |
| --- | --- | --- |
| 1 | C1-C2-O3-H19 123°; C1-C2-C4-O5 -119°; C2-C4-O6-C7 -180°; C4-O6-C7-C8 78°; O6-C7-C8-C9 55°; hydrogen bond O3-H···O5 2.05 Å | 0.00 |
| 2 | C1-C2-O3-H19 116°; C1-C2-C4-O5 -114°; C2-C4-O6-C7 -178°; C4-O6-C7-C8 83°; O6-C7-C8-C9 178°; hydrogen bond O3-H···O5 2.05 Å | 0.07 |
| 3 | C1-C2-O3-H19 119°; C1-C2-C4-O5 -117°; C2-C4-O6-C7 -179°; C4-O6-C7-C8 -82°; O6-C7-C8-C9 -178°; hydrogen bond O3-H···O5 2.05 Å | 0.13 |
| 4 | C1-C2-O3-H19 125°; C1-C2-C4-O5 -122°; C2-C4-O6-C7 177°; C4-O6-C7-C8 -77°; O6-C7-C8-C9 -54°; hydrogen bond O3-H···O5 2.04 Å | 0.35 |
| 5 | C1-C2-O3-H19 122°; C1-C2-C4-O5 -120°; C2-C4-O6-C7 179°; C4-O6-C7-C8 -174°; O6-C7-C8-C9 66°; hydrogen bond O3-H···O5 2.05 Å | 0.51 |